Computed geometry (gas phase, Å, at the energy minimum):

32
C13H17NO
H 0.01 -3.21 -2.06
N -1.65 4.85 -0.10
H 2.53 -0.64 -0.70
C 0.37 -0.48 -0.36
H -0.60 -4.85 -0.31
C 2.23 -0.14 1.42
H 1.48 0.35 2.02
H -1.08 -2.57 1.24
C 2.11 -1.62 1.22
C -0.91 -3.81 -0.23
C 0.04 -2.91 -1.01
C -1.52 1.16 -0.09
H 3.22 0.29 1.49
H -1.35 -1.24 -1.26
C -0.36 -1.48 -0.88
C -1.17 3.55 -0.21
C -2.02 2.45 -0.05
H -2.21 0.33 0.06
H 1.29 -2.14 1.69
H -1.92 -3.73 -0.65
C 0.68 2.01 -0.43
H 1.74 1.85 -0.56
H -2.63 4.95 -0.34
H -1.09 5.54 -0.58
H -3.08 2.62 0.12
C 1.79 -0.68 0.09
O -0.92 -3.52 1.15
C 0.20 3.30 -0.39
H 1.06 -3.06 -0.65
H 3.02 -2.20 1.15
H 0.88 4.14 -0.50
C -0.16 0.90 -0.29

Structure: Nc1ccc(/C(=C/CCO)C2CC2)cc1

32
C13H17NO
C 1.57 -3.14 0.74
H 1.63 -3.79 1.59
H 2.72 -0.85 0.13
H -0.01 1.85 0.87
C -0.63 -0.01 -0.03
H 3.17 2.93 -0.26
H -1.62 -1.68 -0.94
N -4.29 2.00 -0.71
H 1.27 1.59 -1.06
O 2.30 2.23 1.41
H 0.58 -3.09 -1.24
H 2.78 0.90 -1.64
C -1.72 -0.65 -0.63
C -0.82 1.32 0.38
H -0.33 -4.07 0.02
H -4.47 2.78 -0.09
H -0.21 -2.16 1.58
C 1.85 -0.24 -0.11
C -2.03 1.97 0.17
C 2.17 1.08 -0.74
C 0.64 -0.73 0.19
H -5.09 1.40 -0.78
H 3.95 1.50 0.40
C 2.98 1.97 0.20
C 0.48 -2.11 0.75
H -3.74 -0.52 -1.33
H -2.14 3.00 0.50
H 2.09 1.38 1.81
H 2.52 -2.88 0.30
C -2.92 -0.00 -0.85
C 0.40 -3.30 -0.19
C -3.09 1.32 -0.45

Structure: Nc1ccc(/C(=C\CCO)C2CC2)cc1

32
C10H20OSi
H 0.95 0.15 2.93
H -0.72 -3.63 -0.67
O 0.52 -0.49 1.01
C -0.10 1.64 1.80
C 0.97 -1.77 1.42
H 1.25 -3.80 -2.20
Si -0.93 2.15 0.22
C 1.12 -2.64 0.20
H 1.46 -3.63 0.52
C 0.28 2.08 -1.20
H 1.93 -1.67 1.94
H -0.71 4.59 0.66
C 1.99 -2.14 -0.98
C -2.38 1.03 -0.14
H 0.66 1.07 -1.33
H -0.04 2.32 2.65
H -3.12 1.08 0.65
H 0.71 -2.23 -2.84
H 0.25 -2.21 2.12
C 0.48 0.45 2.00
H -2.05 -0.01 -0.22
H 1.13 2.74 -1.03
C -0.06 -2.77 -0.78
H 3.02 -2.48 -1.03
H -0.65 -1.85 -0.79
H -2.04 4.27 -0.45
H -2.86 1.31 -1.08
H 1.97 -1.05 -1.03
H -0.20 2.38 -2.14
C 0.96 -2.78 -1.94
H -2.25 3.97 1.27
C -1.54 3.91 0.44

Structure: C[Si](C)(C)/C=C\OCC1CCC1

40
C13H22N2O2S
H 0.18 -1.93 1.45
C -0.68 1.21 0.72
H -1.31 2.03 1.06
H 2.07 -0.45 -2.14
C -3.12 0.52 -2.13
H 2.04 0.50 1.89
H 0.27 1.32 3.31
H 4.36 -1.34 -0.33
H -1.77 2.82 -1.06
N 2.65 -1.06 0.87
H -3.12 -0.41 -2.69
H 1.06 -0.93 4.09
C 3.11 -2.94 -0.42
H 0.33 1.62 0.65
C -1.27 2.02 -1.61
C 1.73 -0.48 1.55
C -0.73 0.12 1.78
H -0.55 -1.60 3.80
C -2.61 0.29 -0.69
C 1.34 0.33 -1.90
H 1.17 0.94 -2.78
H -1.54 1.05 -3.53
N 4.13 -2.17 -0.85
H -4.15 0.89 -2.12
O 2.24 -2.35 0.46
H -1.33 0.79 3.86
H -3.19 0.88 0.02
C -1.17 0.82 -0.67
S -0.16 -0.53 -1.40
C -0.47 0.52 3.25
C 0.38 -0.97 1.92
C 0.18 -0.86 3.46
H 1.74 0.94 -1.09
H 4.86 -2.66 -1.34
O 2.87 -4.07 -0.77
H -0.30 2.40 -1.93
C -2.16 1.54 -2.77
H -1.69 -0.40 1.72
H -2.68 -0.76 -0.39
H -2.68 2.37 -3.25

Structure: CSC1(C[C@@H]2CC[C@@H]2/C=N\OC(N)=O)CCCC1

33
C16H15NO
C 1.28 -0.15 1.64
H -0.69 2.20 -2.52
C 2.24 -0.16 5.23
N 2.87 -0.05 6.20
H -1.64 -1.20 2.99
H 1.73 0.05 0.68
H -2.22 -0.54 -2.09
O -1.70 -1.69 0.49
C -1.13 -0.55 -2.00
H -0.30 -0.93 5.08
H -0.14 1.70 0.49
C 0.13 -0.72 4.12
H -1.42 -1.85 -4.30
C -0.05 -0.56 1.72
C -0.40 1.38 -0.52
H -1.28 -2.81 -1.99
H 3.08 0.27 2.75
C -0.63 -1.99 -2.27
C -0.05 3.69 -1.21
C 1.46 -0.30 4.03
C -0.88 -0.79 0.49
C 2.04 -0.03 2.80
H -1.01 0.59 -3.96
C -0.73 0.09 -0.70
H -0.06 4.48 -1.95
H 0.25 3.96 -0.20
H 0.54 0.22 -3.18
H 0.36 -2.14 -1.83
C -0.61 -0.86 2.96
C -0.51 -1.61 -3.76
H 0.35 -1.99 -4.32
C -0.39 2.44 -1.51
C -0.48 -0.13 -3.34

Structure: C=C/C=C(/C(=O)c1ccc(C#N)cc1)C1CCC1

33
C16H15NO
C 0.31 1.62 -0.42
C -0.03 -1.29 0.28
C 0.99 4.68 -2.42
H 0.74 2.65 -4.13
H 0.25 0.27 -3.53
H 2.47 -0.29 -0.41
C 0.35 1.03 -2.76
C 0.72 3.31 -2.08
C 1.10 -1.24 1.01
C -1.28 -1.95 0.75
H -1.49 -2.80 0.10
C -1.45 -2.37 2.23
H 4.40 -0.28 1.06
H 0.19 1.33 0.61
H -1.19 -3.39 2.50
C 2.38 -0.69 0.59
N 1.21 5.78 -2.69
H -0.93 -1.67 2.89
H 1.09 -1.69 1.99
C 0.61 2.35 -3.10
C -2.94 -1.99 2.10
C 3.46 -0.68 1.39
O -0.52 -1.51 -2.01
H 0.63 3.70 0.03
H -3.25 -1.07 0.05
C -2.57 -1.10 0.90
H -3.41 -1.52 2.96
H -3.54 -2.85 1.79
H 3.40 -1.08 2.40
C 0.56 2.95 -0.75
H -2.33 -0.09 1.22
C 0.20 0.66 -1.43
C -0.12 -0.77 -1.12

Structure: C=C/C=C(\C(=O)c1ccc(C#N)cc1)C1CCC1